## Computed geometry (gas phase, Å, at the energy minimum)

17
C7H8O2
C 0.8795 0.5411 -0.5369
H 1.3049 -2.7067 0.5493
H -2.6160 -2.1059 -0.9695
H 0.2980 0.2502 -1.4138
C 1.5921 -0.6684 0.0221
C -1.0669 2.1469 -0.0737
H 1.6285 1.2676 -0.8538
O 0.0718 0.9749 1.6615
C -1.6600 -2.0049 -0.5188
H -1.5478 2.6852 0.7364
C -0.0389 1.1993 0.4771
H -1.8111 1.5715 -0.6260
C -0.5790 -1.9176 0.0071
H -0.6082 2.8442 -0.7743
O 2.7951 -0.7611 0.0153
H 0.6202 -1.5350 1.6776
C 0.7376 -1.7811 0.6203

Structure: C#CCC(=O)CC(C)=O